Calculated conformers of C#CC[C@H](c1ccccc1)P(C)C (gas phase, atoms numbered as in the SMILES, hydrogens last, ±0.1 kcal/mol)

conformer: shape | energy above the lowest (kcal/mol)
1: C2-C3-C4-C5 -61°; C3-C4-C5-C6 -60°; C3-C4-P11-C12 -174° | 0.00
2: C2-C3-C4-C5 -58°; C3-C4-C5-C6 140°; C3-C4-P11-C12 78° | 0.50
3: C2-C3-C4-C5 -165°; C3-C4-C5-C6 -60°; C3-C4-P11-C12 178° | 0.74
4: C2-C3-C4-C5 74°; C3-C4-C5-C6 -68°; C3-C4-P11-C12 -163° | 1.13
5: C2-C3-C4-C5 -164°; C3-C4-C5-C6 141°; C3-C4-P11-C12 78° | 1.43